Conformers of C=C[C@@H]([SiH3])S/C=C\CCO, calculated (isolated molecules, atoms numbered as in the SMILES, hydrogens last, machine-learned potential, ±0.1 kcal/mol)

{"conformer": "1", "shape": "C1-C2-C3-Si4 116°; C2-C3-S5-C6 63°; C3-S5-C6-C7 158°; C6-C7-C8-C9 98°; C7-C8-C9-O10 -64°", "energy_above_the_lowest_kcal_per_mol": 0.00}
{"conformer": "2", "shape": "C1-C2-C3-Si4 106°; C2-C3-S5-C6 50°; C3-S5-C6-C7 84°; C6-C7-C8-C9 -112°; C7-C8-C9-O10 63°", "energy_above_the_lowest_kcal_per_mol": 0.68}
{"conformer": "3", "shape": "C1-C2-C3-Si4 116°; C2-C3-S5-C6 63°; C3-S5-C6-C7 156°; C6-C7-C8-C9 90°; C7-C8-C9-O10 177°", "energy_above_the_lowest_kcal_per_mol": 1.01}
{"conformer": "4", "shape": "C1-C2-C3-Si4 117°; C2-C3-S5-C6 63°; C3-S5-C6-C7 153°; C6-C7-C8-C9 103°; C7-C8-C9-O10 63°", "energy_above_the_lowest_kcal_per_mol": 1.17}
{"conformer": "5", "shape": "C1-C2-C3-Si4 113°; C2-C3-S5-C6 58°; C3-S5-C6-C7 -162°; C6-C7-C8-C9 131°; C7-C8-C9-O10 63°", "energy_above_the_lowest_kcal_per_mol": 1.43}